Tautomers, computed (gas phase, 298.15 K, from a machine-learned potential, ±0.4 kcal/mol):

tautomer A           tautomer B           ΔH (A to B) (kcal/mol)  ΔG (A to B) (kcal/mol)
COCC(=O)NCCc1ccccc1  COC=C(O)NCCc1ccccc1  25.7                    25.4
COCC(=O)NCCc1ccccc1  COCC(O)=NCCc1ccccc1  13.8                    14.1
COCC(=O)NCS          COC=C(O)NCS          25.4                    25.8
COCC(=O)NCS          COCC(O)=NCS          15.2                    15.9
COCC(=O)NCSC         COC=C(O)NCSC         26.3                    26.3
COCC(=O)NCSC         COCC(O)=NCSC         15.6                    16.1